Enthalpies of homolysis, calculated (gas phase, 298.15 K, ±0.03 eV):

**COC1(C(C)c2ncc(C(=O)O)nn2)C(O)CCN1CC(F)F**

bond: radicals formed | enthalpy of homolysis (eV)
C-C: CO[C]1C(O)CCN1CC(F)F + C[CH]c1ncc(C(=O)O)nn1 | 2.895
C-O: C[O] (methoxy radical) + CC([C]1C(O)CCN1CC(F)F)c1ncc(C(=O)O)nn1 | 3.422
C-N: COC1(C(C)c2ncc(C(=O)O)nn2)[N]CCC1O + [CH2]C(F)F | 3.444
C-C: COC1([CH]c2ncc(C(=O)O)nn2)C(O)CCN1CC(F)F + [CH3] (methyl radical) | 3.455
C-O: [CH3] (methyl radical) + CC(c1ncc(C(=O)O)nn1)C1([O])C(O)CCN1CC(F)F | 3.523
C-C: [CH2]N1CCC(O)C1(OC)C(C)c1ncc(C(=O)O)nn1 + F[CH]F | 3.706
C-H: COC1([C](C)c2ncc(C(=O)O)nn2)C(O)CCN1CC(F)F + [H] (hydrogen atom) | 3.825
C-H: COC1(C(C)c2ncc(C(=O)O)nn2)C(O)CCN1[CH]C(F)F + [H] (hydrogen atom) | 3.890
C-O: COC1(C(C)c2ncc(C(=O)O)nn2)[CH]CCN1CC(F)F + [OH] (hydroxyl radical) | 3.983
C-H: COC1(C(C)c2ncc(C(=O)O)nn2)[C](O)CCN1CC(F)F + [H] (hydrogen atom) | 4.004
C-H: COC1(C(C)c2ncc(C(=O)O)nn2)C(O)C[CH]N1CC(F)F + [H] (hydrogen atom) | 4.007
C-H: [CH2]OC1(C(C)c2ncc(C(=O)O)nn2)C(O)CCN1CC(F)F + [H] (hydrogen atom) | 4.193
C-H: COC1(C(C)c2ncc(C(=O)O)nn2)C(O)[CH]CN1CC(F)F + [H] (hydrogen atom) | 4.295
C-C: C[CH]C1(OC)C(O)CCN1CC(F)F + O=C(O)c1cn[c]nn1 | 4.374
C-C: COC1(C(C)c2nc[c]nn2)C(O)CCN1CC(F)F + O=[C]O | 4.399
C-H: [CH2]C(c1ncc(C(=O)O)nn1)C1(OC)C(O)CCN1CC(F)F + [H] (hydrogen atom) | 4.426
C-H: COC1(C(C)c2ncc(C(=O)O)nn2)C(O)CCN1C[C](F)F + [H] (hydrogen atom) | 4.503
O-H: COC1(C(C)c2ncc(C(=O)O)nn2)C([O])CCN1CC(F)F + [H] (hydrogen atom) | 4.547
C-H: COC1(C(C)c2n[c]c(C(=O)O)nn2)C(O)CCN1CC(F)F + [H] (hydrogen atom) | 4.691
C-O: COC1(C(C)c2ncc([C]=O)nn2)C(O)CCN1CC(F)F + [OH] (hydroxyl radical) | 4.711
O-H: COC1(C(C)c2ncc(C([O])=O)nn2)C(O)CCN1CC(F)F + [H] (hydrogen atom) | 4.915
C-F: COC1(C(C)c2ncc(C(=O)O)nn2)C(O)CCN1C[CH]F + [F] (fluorine atom) | 5.321

**CC(C)Nc1nnsn1**

C-N: C[CH]C (isopropyl radical) + [NH]c1nnsn1 | 3.586
C-C: [CH3] (methyl radical) + C[CH]Nc1nnsn1 | 3.603
C-H: C[C](C)Nc1nnsn1 + [H] (hydrogen atom) | 4.066
N-H: CC(C)[N]c1nnsn1 + [H] (hydrogen atom) | 4.166
C-H: [CH2]C(C)Nc1nnsn1 + [H] (hydrogen atom) | 4.442
C-N: CC(C)[NH] + [c]1nnsn1 | 4.882

**CP(C)C1(Cl)CCCCC2CCCCC2C1**

C-P: C[P]C + Cl[C]1CCCCC2CCCCC2C1 | 2.827
C-P: [CH3] (methyl radical) + C[P]C1(Cl)CCCCC2CCCCC2C1 | 3.291
C-Cl: CP(C)[C]1CCCCC2CCCCC2C1 + [Cl] (chlorine atom) | 3.542
C-H: CP(C)C1(Cl)CCCCC2CCCC[C]2C1 + [H] (hydrogen atom) | 4.076
C-H: CP(C)C1(Cl)CCCC[C]2CCCCC2C1 + [H] (hydrogen atom) | 4.080
C-H: CP(C)C1(Cl)[CH]C2CCCCC2CCCC1 + [H] (hydrogen atom) | 4.124
C-H: CP(C)C1(Cl)CC[CH]CC2CCCCC2C1 + [H] (hydrogen atom) | 4.168
C-H: CP(C)C1(Cl)[CH]CCCC2CCCCC2C1 + [H] (hydrogen atom) | 4.169
C-H: CP(C)C1(Cl)C[CH]CCC2CCCCC2C1 + [H] (hydrogen atom) | 4.172
C-H: CP(C)C1(Cl)CCC[CH]C2CCCCC2C1 + [H] (hydrogen atom) | 4.191
C-H: [CH2]P(C)C1(Cl)CCCCC2CCCCC2C1 + [H] (hydrogen atom) | 4.241
C-H: CP(C)C1(Cl)CCCCC2CCC[CH]C2C1 + [H] (hydrogen atom) | 4.286
C-H: CP(C)C1(Cl)CCCCC2[CH]CCCC2C1 + [H] (hydrogen atom) | 4.287
C-H: CP(C)C1(Cl)CCCCC2CC[CH]CC2C1 + [H] (hydrogen atom) | 4.310
C-H: CP(C)C1(Cl)CCCCC2C[CH]CCC2C1 + [H] (hydrogen atom) | 4.323

**CCc1ccc2cc(F)oc2c1**

C-C: [CH3] (methyl radical) + [CH2]c1ccc2cc(F)oc2c1 | 3.333
C-H: C[CH]c1ccc2cc(F)oc2c1 + [H] (hydrogen atom) | 3.755
C-H: [CH2]Cc1ccc2cc(F)oc2c1 + [H] (hydrogen atom) | 4.414
C-C: [CH2]C (ethyl radical) + Fc1cc2cc[c]cc2o1 | 4.449
C-H: CCc1[c]cc2cc(F)oc2c1 + [H] (hydrogen atom) | 4.904
C-H: CCc1c[c]c2cc(F)oc2c1 + [H] (hydrogen atom) | 4.923
C-H: CCc1[c]c2oc(F)cc2cc1 + [H] (hydrogen atom) | 4.994
C-H: CCc1ccc2[c]c(F)oc2c1 + [H] (hydrogen atom) | 5.290
C-F: CCc1ccc2c[c]oc2c1 + [F] (fluorine atom) | 5.693